Enthalpies of homolysis (computed, isolated molecules, 298.15 K, ±2 kJ/mol)

**C#CC1CCC(CO)C1**

| bond | radicals formed | enthalpy of homolysis (kJ/mol) |
| --- | --- | --- |
| C-C | [C]#C + OCC1C[CH]CC1 | 511.8 |
| C-C | C#CC1C[CH]CC1 + [CH2]O | 349.8 |
| C-O | C#CC1CCC([CH2])C1 + hydroxyl radical ([OH]) | 396.9 |
| C-H | [C]#CC1CCC(CO)C1 + hydrogen atom ([H]) | 556.9 |
| C-H | C#C[C]1CCC(CO)C1 + hydrogen atom ([H]) | 357.7 |
| C-H | C#CC1[CH]CC(CO)C1 + hydrogen atom ([H]) | 410.0 |
| C-H | C#CC1C[CH]C(CO)C1 + hydrogen atom ([H]) | 405.3 |
| C-H | C#CC1CC[C](CO)C1 + hydrogen atom ([H]) | 401.4 |
| C-H | C#CC1CCC([CH]O)C1 + hydrogen atom ([H]) | 392.4 |
| O-H | C#CC1CCC(C[O])C1 + hydrogen atom ([H]) | 438.7 |
| C-H | C#CC1[CH]C(CO)CC1 + hydrogen atom ([H]) | 407.6 |

**C#CC1CCC(OC(C)=O)C1**

| bond | radicals formed | enthalpy of homolysis (kJ/mol) |
| --- | --- | --- |
| C-C | [C]#C + CC(=O)OC1C[CH]CC1 | 510.6 |
| C-O | C#CC1C[CH]CC1 + CC([O])=O | 368.1 |
| C-O | C#CC1CCC([O])C1 + acetyl radical (C[C]=O) | 419.3 |
| C-C | C#CC1CCC(O[C]=O)C1 + methyl radical ([CH3]) | 393.1 |
| C-H | [C]#CC1CCC(OC(C)=O)C1 + hydrogen atom ([H]) | 557.8 |
| C-H | C#C[C]1CCC(OC(C)=O)C1 + hydrogen atom ([H]) | 356.0 |
| C-H | C#CC1[CH]CC(OC(C)=O)C1 + hydrogen atom ([H]) | 409.6 |
| C-H | C#CC1C[CH]C(OC(C)=O)C1 + hydrogen atom ([H]) | 406.8 |
| C-H | C#CC1CC[C](OC(C)=O)C1 + hydrogen atom ([H]) | 412.9 |
| C-H | C#CC1CCC(OC([CH2])=O)C1 + hydrogen atom ([H]) | 411.9 |
| C-H | C#CC1[CH]C(OC(C)=O)CC1 + hydrogen atom ([H]) | 412.5 |

**C#CC1CCC(OC)C1**

| bond | radicals formed | enthalpy of homolysis (kJ/mol) |
| --- | --- | --- |
| C-C | [C]#C + COC1C[CH]CC1 | 512.4 |
| C-O | C#CC1C[CH]CC1 + methoxy radical (C[O]) | 352.6 |
| C-O | C#CC1CCC([O])C1 + methyl radical ([CH3]) | 349.7 |
| C-H | [C]#CC1CCC(OC)C1 + hydrogen atom ([H]) | 557.0 |
| C-H | C#C[C]1CCC(OC)C1 + hydrogen atom ([H]) | 356.4 |
| C-H | C#CC1[CH]CC(OC)C1 + hydrogen atom ([H]) | 410.1 |
| C-H | C#CC1C[CH]C(OC)C1 + hydrogen atom ([H]) | 410.0 |
| C-H | C#CC1CC[C](OC)C1 + hydrogen atom ([H]) | 394.7 |
| C-H | C#CC1CCC(O[CH2])C1 + hydrogen atom ([H]) | 399.3 |
| C-H | C#CC1[CH]C(OC)CC1 + hydrogen atom ([H]) | 413.6 |

**C1CC1C1CCC(C2CC2)C1**

| bond | radicals formed | enthalpy of homolysis (kJ/mol) |
| --- | --- | --- |
| C-C | [CH]1CC1 + [CH]1CCC(C2CC2)C1 | 398.4 |
| C-H | [CH]1CC1C1CCC(C2CC2)C1 + hydrogen atom ([H]) | 453.7 |
| C-H | C1C[C]1C1CCC(C2CC2)C1 + hydrogen atom ([H]) | 443.4 |
| C-H | C1CC(C2CC2)C[C]1C1CC1 + hydrogen atom ([H]) | 388.0 |
| C-H | [CH]1CC(C2CC2)CC1C1CC1 + hydrogen atom ([H]) | 402.0 |
| C-H | [CH]1C(C2CC2)CCC1C1CC1 + hydrogen atom ([H]) | 405.5 |

**C=CC1CCC(C=C)C1**

| bond | radicals formed | enthalpy of homolysis (kJ/mol) |
| --- | --- | --- |
| C-C | vinyl radical ([CH]=C) + C=CC1C[CH]CC1 | 406.7 |
| C-H | [CH]=CC1CCC(C=C)C1 + hydrogen atom ([H]) | 465.0 |
| C-H | C=[C]C1CCC(C=C)C1 + hydrogen atom ([H]) | 452.1 |
| C-H | C=C[C]1CCC(C=C)C1 + hydrogen atom ([H]) | 342.5 |
| C-H | C=CC1[CH]CC(C=C)C1 + hydrogen atom ([H]) | 403.9 |
| C-H | C=CC1[CH]C(C=C)CC1 + hydrogen atom ([H]) | 405.7 |

**C=CC1CCC(N(C)C)C1**

| bond | radicals formed | enthalpy of homolysis (kJ/mol) |
| --- | --- | --- |
| C-C | vinyl radical ([CH]=C) + CN(C)C1C[CH]CC1 | 407.4 |
| C-N | C=CC1C[CH]CC1 + C[N]C | 321.0 |
| C-N | C=CC1CCC([N]C)C1 + methyl radical ([CH3]) | 327.9 |
| C-H | [CH]=CC1CCC(N(C)C)C1 + hydrogen atom ([H]) | 466.7 |
| C-H | C=[C]C1CCC(N(C)C)C1 + hydrogen atom ([H]) | 452.5 |
| C-H | C=C[C]1CCC(N(C)C)C1 + hydrogen atom ([H]) | 339.7 |
| C-H | C=CC1[CH]CC(N(C)C)C1 + hydrogen atom ([H]) | 404.4 |
| C-H | C=CC1C[CH]C(N(C)C)C1 + hydrogen atom ([H]) | 408.8 |
| C-H | C=CC1CC[C](N(C)C)C1 + hydrogen atom ([H]) | 377.0 |
| C-H | [CH2]N(C)C1CCC(C=C)C1 + hydrogen atom ([H]) | 388.7 |
| C-H | C=CC1[CH]C(N(C)C)CC1 + hydrogen atom ([H]) | 410.5 |

**C=CC1CCC(O)C1**

| bond | radicals formed | enthalpy of homolysis (kJ/mol) |
| --- | --- | --- |
| C-C | vinyl radical ([CH]=C) + OC1C[CH]CC1 | 408.1 |
| C-O | C=CC1C[CH]CC1 + hydroxyl radical ([OH]) | 388.6 |
| C-H | [CH]=CC1CCC(O)C1 + hydrogen atom ([H]) | 465.1 |
| C-H | C=[C]C1CCC(O)C1 + hydrogen atom ([H]) | 451.0 |
| C-H | C=C[C]1CCC(O)C1 + hydrogen atom ([H]) | 340.5 |
| C-H | C=CC1[CH]CC(O)C1 + hydrogen atom ([H]) | 405.5 |
| C-H | C=CC1C[CH]C(O)C1 + hydrogen atom ([H]) | 406.1 |
| C-H | C=CC1CC[C](O)C1 + hydrogen atom ([H]) | 391.8 |
| O-H | C=CC1CCC([O])C1 + hydrogen atom ([H]) | 437.1 |
| C-H | C=CC1[CH]C(O)CC1 + hydrogen atom ([H]) | 407.6 |

**C=CC1CCC(OC(C)=O)C1**

| bond | radicals formed | enthalpy of homolysis (kJ/mol) |
| --- | --- | --- |
| C-C | vinyl radical ([CH]=C) + CC(=O)OC1C[CH]CC1 | 408.9 |
| C-O | C=CC1C[CH]CC1 + CC([O])=O | 368.3 |
| C-O | C=CC1CCC([O])C1 + acetyl radical (C[C]=O) | 417.0 |
| C-C | C=CC1CCC(O[C]=O)C1 + methyl radical ([CH3]) | 391.8 |
| C-H | [CH]=CC1CCC(OC(C)=O)C1 + hydrogen atom ([H]) | 465.5 |
| C-H | C=[C]C1CCC(OC(C)=O)C1 + hydrogen atom ([H]) | 452.5 |
| C-H | C=C[C]1CCC(OC(C)=O)C1 + hydrogen atom ([H]) | 343.9 |
| C-H | C=CC1[CH]CC(OC(C)=O)C1 + hydrogen atom ([H]) | 406.2 |
| C-H | C=CC1C[CH]C(OC(C)=O)C1 + hydrogen atom ([H]) | 406.2 |
| C-H | C=CC1CC[C](OC(C)=O)C1 + hydrogen atom ([H]) | 409.2 |
| C-H | [CH2]C(=O)OC1CCC(C=C)C1 + hydrogen atom ([H]) | 411.8 |
| C-H | C=CC1[CH]C(OC(C)=O)CC1 + hydrogen atom ([H]) | 410.5 |